# Tautomers, calculated (isolated molecules, 298.15 K, machine-learned potential, ±0.4 kcal/mol)

tautomer A: tautomer B, ΔH (A to B) (kcal/mol), ΔG (A to B) (kcal/mol)
C=CCCC(F)C=O: C=CCCC(F)=CO, 6.7, 7.0